# Heats of reaction, computed (gas phase, 298.15 K, ±3 kJ/mol)

| reaction | ΔH (kJ/mol) | ΔG (kJ/mol) |
| --- | --- | --- |
| C=CC(OC(=O)CC1CC1)C(N)=O + Cl = CC(Cl)C(OC(=O)CC1CC1)C(N)=O | -78 | -32 |
| C=CC(OC(=O)CC1CC1)C1CC1 + C = C=CC + O=C(CC1CC1)OCC1CC1 | 20 | 11 |